## Bond dissociation enthalpy by substituent, calculated (gas phase, 298.15 K, ±1.8 kJ/mol)

| substituent | molecule | product | bond dissociation enthalpy (kJ/mol) |
| --- | --- | --- | --- |
| H | CS(=O)(=O)C[SiH3] | [CH2]S(C)(=O)=O + [SiH3] | 377.4 |
| bromo | CS(=O)(=O)C[SiH2]Br | [CH2]S(C)(=O)=O + [SiH2]Br | 381.1 |
| acetyl | CC(=O)[SiH2]CS(C)(=O)=O | CC(=O)[SiH2] + [CH2]S(C)(=O)=O | 383.2 |
| phenyl | CS(=O)(=O)C[SiH2]c1ccccc1 | [CH2]S(C)(=O)=O + [SiH2]c1ccccc1 | 384.3 |
| tert-butyl | CC(C)(C)[SiH2]CS(C)(=O)=O | CC(C)(C)[SiH2] + [CH2]S(C)(=O)=O | 390.0 |
| hydroxymethyl | CS(=O)(=O)C[SiH2]CO | [CH2]S(C)(=O)=O + OC[SiH2] | 405.3 |